Conformers (computed, gas phase, atoms numbered as in the SMILES, hydrogens last, machine-learned potential, ±0.1 kcal/mol):

O=C(N[C@@H]1CCOCO1)[C@@H]1CCCCN1

conformer: shape | energy above the lowest (kcal/mol)
1: O1-C2-N3-C4 10°; C2-N3-C4-C5 -144°; O1-C2-C10-C11 -30° | 0.00
2: O1-C2-N3-C4 8°; C2-N3-C4-C5 -151°; O1-C2-C10-C11 -26° | 0.14
3: O1-C2-N3-C4 -3°; C2-N3-C4-C5 -89°; O1-C2-C10-C11 -27° | 1.97
4: O1-C2-N3-C4 -11°; C2-N3-C4-C5 51°; O1-C2-C10-C11 -45°; hydrogen bond N3-H···N15 2.08 Å | 2.09
5: O1-C2-N3-C4 1°; C2-N3-C4-C5 -79°; O1-C2-C10-C11 94°; hydrogen bond N15-H···O1 2.16 Å | 2.63

O=C(N[C@@H]1CCOCO1)[C@H]1CCCCN1

1: O1-C2-N3-C4 9°; C2-N3-C4-C5 -72°; O1-C2-C10-C11 49°; hydrogen bond N3-H···N15 2.13 Å | 0.00
2: O1-C2-N3-C4 8°; C2-N3-C4-C5 -80°; O1-C2-C10-C11 34° | 0.22
3: O1-C2-N3-C4 -5°; C2-N3-C4-C5 -76°; O1-C2-C10-C11 -66° | 0.56
4: O1-C2-N3-C4 8°; C2-N3-C4-C5 -72°; O1-C2-C10-C11 74°; hydrogen bond N3-H···N15 2.13 Å | 0.59
5: O1-C2-N3-C4 -10°; C2-N3-C4-C5 56°; O1-C2-C10-C11 25°; hydrogen bond N3-H···N15 2.13 Å | 1.64